Geometry and vibrations, computed (gas phase, Å, at the energy minimum)

N#CCCC(O)(O)c1ccncc1, C9H10N2O2:

Vibrational wavenumbers, cm⁻¹: 39, 43, 89, 117, 178, 233, 251, 309, 332, 364, 372, 378, 388, 443, 499, 528, 574, 585, 658, 676, 744, 762, 819, 849, 897, 922, 950, 981, 989, 1008, 1009, 1059, 1090, 1098, 1118, 1130, 1219, 1242, 1244, 1256, 1278, 1345, 1355, 1371, 1381, 1435, 1442, 1474, 1482, 1530, 1611, 1648, 2292, 3071, 3080, 3122, 3135, 3175, 3177, 3203, 3227, 3778, 3811
Zero-point energy: 478 kJ/mol
Entropy at 298.15 K (vibrations below 60 cm^-1 counted as 60): 448.0 J/(mol K)
Rotational constants (GHz): 2.175, 0.442, 0.412

23
N#CCCC(O)(O)c1ccncc1
N -3.924 -1.683 0.428
C -2.903 -1.754 0.967
C -1.583 -1.781 1.594
C -0.473 -1.290 0.660
C -0.665 0.140 0.141
O -1.629 0.232 -0.869
O -1.036 0.906 1.266
C 0.636 0.638 -0.460
C 0.862 0.625 -1.831
C 2.092 1.066 -2.307
N 3.083 1.503 -1.527
C 2.852 1.508 -0.211
C 1.660 1.090 0.366
H -1.623 -1.156 2.484
H -1.374 -2.803 1.905
H 0.462 -1.327 1.218
H -0.373 -1.945 -0.204
H -2.462 -0.134 -0.551
H -1.176 1.808 0.962
H 0.095 0.292 -2.512
H 2.291 1.071 -3.371
H 3.660 1.868 0.412
H 1.529 1.126 1.438

N#Cc1ccc(C(O)(O)CC=O)cc1, C10H9NO3:

Vibrational wavenumbers, cm⁻¹: 40, 54, 85, 107, 130, 151, 214, 244, 269, 307, 353, 364, 409, 437, 484, 514, 528, 556, 579, 614, 653, 686, 738, 748, 792, 853, 863, 870, 925, 964, 987, 1000, 1008, 1041, 1114, 1120, 1144, 1196, 1218, 1234, 1260, 1315, 1332, 1348, 1373, 1426, 1432, 1443, 1470, 1546, 1613, 1661, 1768, 2282, 2963, 3050, 3107, 3198, 3205, 3213, 3227, 3677, 3815
Zero-point energy: 456 kJ/mol
Entropy at 298.15 K (vibrations below 60 cm^-1 counted as 60): 469.0 J/(mol K)
Rotational constants (GHz): 2.322, 0.315, 0.303

23
N#Cc1ccc(C(O)(O)CC=O)cc1
N -2.251 5.017 0.701
C -1.844 3.946 0.531
C -1.338 2.619 0.328
C -1.121 1.785 1.426
C -0.632 0.503 1.226
C -0.354 0.046 -0.062
C 0.222 -1.347 -0.248
O -0.019 -1.733 -1.566
O -0.350 -2.259 0.666
C 1.715 -1.352 0.085
C 2.399 -2.665 -0.199
O 2.012 -3.477 -1.009
C -0.572 0.883 -1.153
C -1.065 2.166 -0.963
H -1.340 2.143 2.421
H -0.476 -0.154 2.069
H 0.484 -2.550 -1.700
H -1.269 -2.373 0.409
H 2.223 -0.585 -0.505
H 1.858 -1.096 1.135
H 3.327 -2.853 0.364
H -0.365 0.520 -2.148
H -1.243 2.817 -1.807

N#Cc1ccc(C(O)(O)CCF)cc1, C10H10FNO2:

Vibrational wavenumbers, cm⁻¹: 37, 51, 67, 123, 147, 169, 233, 261, 266, 311, 351, 372, 409, 416, 484, 487, 509, 548, 554, 572, 590, 654, 716, 746, 795, 851, 861, 875, 947, 975, 986, 998, 1003, 1041, 1083, 1116, 1131, 1160, 1196, 1218, 1231, 1267, 1288, 1319, 1334, 1346, 1386, 1425, 1433, 1456, 1467, 1518, 1546, 1613, 1661, 2281, 3062, 3087, 3116, 3153, 3197, 3205, 3213, 3229, 3788, 3815
Zero-point energy: 489 kJ/mol
Entropy at 298.15 K (vibrations below 60 cm^-1 counted as 60): 469.9 J/(mol K)
Rotational constants (GHz): 2.200, 0.303, 0.291

24
N#Cc1ccc(C(O)(O)CCF)cc1
N 4.709 1.611 2.760
C 3.785 1.222 2.180
C 2.639 0.741 1.464
C 1.509 0.317 2.167
C 0.406 -0.153 1.470
C 0.418 -0.205 0.076
C -0.817 -0.695 -0.658
O -0.407 -1.084 -1.938
O -1.414 -1.775 0.029
C -1.882 0.402 -0.704
C -3.197 -0.057 -1.285
F -3.018 -0.450 -2.619
C 1.546 0.225 -0.618
C 2.656 0.693 0.071
H 1.504 0.355 3.246
H -0.466 -0.496 2.008
H -1.196 -1.159 -2.487
H -0.791 -2.507 -0.005
H -1.487 1.243 -1.273
H -2.070 0.745 0.315
H -3.590 -0.918 -0.751
H -3.926 0.750 -1.288
H 1.554 0.175 -1.696
H 3.537 1.018 -0.463

N#Cc1ccc(C(O)(O)CO)cc1, C9H9NO3:

Vibrational wavenumbers, cm⁻¹: 41, 60, 111, 143, 151, 232, 253, 290, 316, 358, 364, 410, 431, 477, 499, 520, 548, 557, 575, 615, 653, 746, 761, 811, 859, 863, 938, 965, 988, 1000, 1041, 1078, 1109, 1117, 1139, 1195, 1217, 1223, 1255, 1316, 1334, 1358, 1370, 1412, 1432, 1449, 1499, 1546, 1612, 1662, 2282, 3055, 3136, 3201, 3206, 3215, 3226, 3753, 3816, 3818
Zero-point energy: 446 kJ/mol
Entropy at 298.15 K (vibrations below 60 cm^-1 counted as 60): 448.2 J/(mol K)
Rotational constants (GHz): 2.419, 0.381, 0.363

22
N#Cc1ccc(C(O)(O)CO)cc1
N -1.094 4.876 -1.909
C -0.804 3.827 -1.513
C -0.450 2.526 -1.022
C -0.876 1.386 -1.706
C -0.529 0.131 -1.230
C 0.239 0.003 -0.073
C 0.551 -1.376 0.462
O 0.747 -2.313 -0.582
O 1.684 -1.298 1.273
C -0.624 -1.937 1.258
O -0.247 -3.156 1.866
C 0.659 1.144 0.607
C 0.321 2.404 0.135
H -1.469 1.491 -2.603
H -0.843 -0.756 -1.761
H 1.594 -2.109 -0.989
H 1.666 -2.090 1.825
H -0.878 -1.245 2.058
H -1.485 -2.058 0.598
H -0.073 -3.780 1.155
H 1.261 1.039 1.497
H 0.650 3.292 0.654

N#Cc1ccc(C(O)(O)CS)cc1, C9H9NO2S:

Vibrational wavenumbers, cm⁻¹: 40, 54, 98, 133, 146, 224, 240, 263, 298, 312, 353, 367, 410, 458, 489, 511, 539, 556, 572, 598, 653, 715, 732, 761, 805, 814, 862, 866, 957, 979, 987, 1000, 1041, 1104, 1106, 1132, 1195, 1218, 1226, 1257, 1288, 1318, 1335, 1359, 1421, 1437, 1462, 1545, 1612, 1660, 2281, 2711, 3084, 3147, 3200, 3205, 3214, 3227, 3704, 3815
Zero-point energy: 431 kJ/mol
Entropy at 298.15 K (vibrations below 60 cm^-1 counted as 60): 459.7 J/(mol K)
Rotational constants (GHz): 2.187, 0.305, 0.298

22
N#Cc1ccc(C(O)(O)CS)cc1
N -0.610 -5.015 -1.824
C -0.442 -3.924 -1.473
C -0.234 -2.573 -1.035
C -0.726 -1.512 -1.796
C -0.529 -0.207 -1.368
C 0.164 0.047 -0.187
C 0.341 1.464 0.325
O 1.591 1.629 0.958
O 0.210 2.330 -0.758
C -0.701 1.750 1.409
S -0.721 3.486 1.916
C 0.658 -1.018 0.567
C 0.460 -2.325 0.150
H -1.255 -1.715 -2.716
H -0.902 0.620 -1.953
H 2.263 1.572 0.272
H 0.083 3.214 -0.385
H -1.693 1.543 1.013
H -0.524 1.105 2.266
H 0.522 3.498 2.410
H 1.206 -0.817 1.476
H 0.840 -3.152 0.731

N#Cc1ccc(C(O)(O)C[SiH3])cc1, C9H11NO2Si:

Vibrational wavenumbers, cm⁻¹: 36, 55, 78, 127, 140, 169, 194, 234, 263, 315, 354, 364, 409, 410, 470, 490, 526, 542, 548, 561, 569, 627, 654, 705, 755, 782, 809, 849, 861, 865, 953, 956, 959, 978, 986, 999, 1041, 1046, 1106, 1129, 1191, 1209, 1221, 1231, 1234, 1318, 1335, 1351, 1408, 1434, 1456, 1546, 1612, 1661, 2221, 2257, 2281, 2285, 3055, 3110, 3196, 3205, 3212, 3228, 3799, 3805
Zero-point energy: 471 kJ/mol
Entropy at 298.15 K (vibrations below 60 cm^-1 counted as 60): 474.2 J/(mol K)
Rotational constants (GHz): 2.187, 0.305, 0.294

24
N#Cc1ccc(C(O)(O)C[SiH3])cc1
N 5.642 0.875 0.798
C 4.495 0.754 0.687
C 3.075 0.601 0.550
C 2.459 -0.578 0.975
C 1.087 -0.718 0.843
C 0.319 0.307 0.289
C -1.175 0.099 0.125
O -1.723 -0.565 1.244
O -1.747 1.375 -0.014
C -1.489 -0.796 -1.072
Si -3.300 -1.298 -1.176
C 0.940 1.479 -0.135
C 2.314 1.629 -0.004
H 3.055 -1.368 1.407
H 0.602 -1.624 1.178
H -1.558 -0.016 2.017
H -2.688 1.254 -0.173
H -0.884 -1.702 -1.008
H -1.187 -0.271 -1.980
H -4.158 -0.132 -0.863
H -3.621 -2.392 -0.247
H -3.600 -1.724 -2.556
H 0.344 2.273 -0.557
H 2.799 2.539 -0.327